**Calculated reaction thermochemistry (isolated molecules, 298.15 K, machine-learned potential, ±5 kJ/mol)**

| reaction | heat of reaction (kJ/mol) |
| --- | --- |
| Nc1ccc(COCOCc2ccc([N+](=O)[O-])cc2)cc1 + O = Nc1ccc(COCOCc2ccccc2)cc1 + O[N+](=O)[O-] | 140 |